## Conformers (calculated, gas phase, atoms numbered as in the SMILES, hydrogens last, ±0.4 kJ/mol)

### C#CCCN(C)C(=O)CC=C

conformer,shape,energy above the lowest (kJ/mol)
1,C2-C3-C4-N5 -60°; C3-C4-N5-C6 104°; C4-N5-C7-O8 2°; N5-C7-C9-C10 -81°; C7-C9-C10-C11 4°,0.00
2,C2-C3-C4-N5 -61°; C3-C4-N5-C6 105°; C4-N5-C7-O8 2°; N5-C7-C9-C10 78°; C7-C9-C10-C11 -127°,1.67
3,C2-C3-C4-N5 63°; C3-C4-N5-C6 -94°; C4-N5-C7-O8 3°; N5-C7-C9-C10 84°; C7-C9-C10-C11 -124°,2.24
4,C2-C3-C4-N5 61°; C3-C4-N5-C6 -103°; C4-N5-C7-O8 -4°; N5-C7-C9-C10 -171°; C7-C9-C10-C11 130°,2.48
5,C2-C3-C4-N5 -178°; C3-C4-N5-C6 -68°; C4-N5-C7-O8 -169°; N5-C7-C9-C10 -84°; C7-C9-C10-C11 126°,3.25

### C[C@H](N)c1cnc2nonc2c1

conformer,shape,energy above the lowest (kJ/mol)
1,C1-C2-N3-H17 54°; C1-C2-C4-C5 68°,0.00
2,C1-C2-N3-H17 -175°; C1-C2-C4-C5 64°,4.77
3,C1-C2-N3-H17 -47°; C1-C2-C4-C5 -61°,4.94
4,C1-C2-N3-H17 -180°; C1-C2-C4-C5 -123°,9.62

### O=C(Oc1ncn(/C=N/[C@H]2Oc3c[nH]cc3S2)n1)c1ccco1

conformer,shape,energy above the lowest (kJ/mol)
1,O1-C2-O3-C4 3°; C2-O3-C4-N5 86°; C6-N7-C8-N9 4°; C8-N9-C10-O11 -8°; O1-C2-C19-C20 -179°,0.00
2,O1-C2-O3-C4 -5°; C2-O3-C4-N5 -84°; C6-N7-C8-N9 3°; C8-N9-C10-O11 -7°; O1-C2-C19-C20 178°,0.40
3,O1-C2-O3-C4 4°; C2-O3-C4-N5 85°; C6-N7-C8-N9 3°; C8-N9-C10-O11 -2°; O1-C2-C19-C20 -179°,5.11
4,O1-C2-O3-C4 5°; C2-O3-C4-N5 83°; C6-N7-C8-N9 -1°; C8-N9-C10-O11 128°; O1-C2-C19-C20 1°,10.43
5,O1-C2-O3-C4 3°; C2-O3-C4-N5 87°; C6-N7-C8-N9 0°; C8-N9-C10-O11 141°; O1-C2-C19-C20 -179°,16.53

### O=C(Oc1ncn(/C=N\[C@H]2Oc3c[nH]cc3S2)n1)c1ccco1

conformer,shape,energy above the lowest (kJ/mol)
1,O1-C2-O3-C4 7°; C2-O3-C4-N5 76°; C6-N7-C8-N9 -23°; C8-N9-C10-O11 -37°; O1-C2-C19-C20 -179°,0.00
2,O1-C2-O3-C4 -3°; C2-O3-C4-N5 -83°; C6-N7-C8-N9 -22°; C8-N9-C10-O11 -37°; O1-C2-C19-C20 0°,0.99
3,O1-C2-O3-C4 -5°; C2-O3-C4-N5 -78°; C6-N7-C8-N9 -19°; C8-N9-C10-O11 -39°; O1-C2-C19-C20 1°,1.13
4,O1-C2-O3-C4 4°; C2-O3-C4-N5 81°; C6-N7-C8-N9 16°; C8-N9-C10-O11 155°; O1-C2-C19-C20 -1°,2.07